**Electron affinities of radicals (calculated, isolated molecules, 298.15 K, machine-learned potential, ±0.4 kcal/mol)**

{"radical": "C[N]c1ccnnn1", "anion": "C[N-]c1ccnnn1", "electron_affinity_kcal_per_mol": 64.8}
{"radical": "C[N]c1ccno1", "anion": "C[N-]c1ccno1", "electron_affinity_kcal_per_mol": 45.5}
{"radical": "C[N]c1ccns1", "anion": "C[N-]c1ccns1", "electron_affinity_kcal_per_mol": 48.0}
{"radical": "C[N]c1ccoc1", "anion": "C[N-]c1ccoc1", "electron_affinity_kcal_per_mol": 27.9}
{"radical": "C[N]c1ccsc1", "anion": "C[N-]c1ccsc1", "electron_affinity_kcal_per_mol": 33.1}
{"radical": "C[N]c1ccsn1", "anion": "C[N-]c1ccsn1", "electron_affinity_kcal_per_mol": 42.8}
{"radical": "C[N]c1cn[nH]n1", "anion": "C[N-]c1cn[nH]n1", "electron_affinity_kcal_per_mol": 36.7}
{"radical": "CNC1=N[N]N=C1", "anion": "CNc1cn[n-]n1", "electron_affinity_kcal_per_mol": 58.2}
{"radical": "C[N]c1cnc(C(=O)C2(B(O)O)CCC2(O)OC)cc1C", "anion": "C[N-]c1cnc(C(=O)C2(B(O)O)CCC2(O)OC)cc1C", "electron_affinity_kcal_per_mol": 67.9}
{"radical": "CNc1cnc(C(=O)C2(B([O])O)CCC2(O)OC)cc1C", "anion": "CNc1cnc(C(=O)C2(B([O-])O)CCC2(O)OC)cc1C", "electron_affinity_kcal_per_mol": 82.0}
{"radical": "CNc1cnc(C(=O)C2(B(O)O)CCC2([O])OC)cc1C", "anion": "CNc1cnc(C(=O)C2(B(O)O)CCC2([O-])OC)cc1C", "electron_affinity_kcal_per_mol": 72.0}
{"radical": "C[N]c1cnc[nH]1", "anion": "C[N-]c1cnc[nH]1", "electron_affinity_kcal_per_mol": 29.5}
{"radical": "CNC1=CN=C[N]1", "anion": "CNc1cnc[n-]1", "electron_affinity_kcal_per_mol": 43.0}
{"radical": "C[N]c1cncc(P(C)C)c1", "anion": "C[N-]c1cncc(P(C)C)c1", "electron_affinity_kcal_per_mol": 47.0}
{"radical": "C[N]c1cncc(SC)n1", "anion": "C[N-]c1cncc(SC)n1", "electron_affinity_kcal_per_mol": 53.6}
{"radical": "C[N]c1cnccn1", "anion": "C[N-]c1cnccn1", "electron_affinity_kcal_per_mol": 51.1}